Heats of reaction, calculated (gas phase, 298.15 K, ±0.7 kcal/mol)

reaction,type,reaction enthalpy (kcal/mol),ΔG (kcal/mol)
CC(=O)c1cc(CN)no1 + [H][H] -> CC(O)c1cc(CN)no1,hydrogenation of the C=O bond,-13.9,-5.0
CC(=O)c1cc(CN)no1 + O -> CC(O)(O)c1cc(CN)no1,hydration of the carbonyl group,-3.2,8.6
CC(=O)c1cc(CN)no1 + NO -> CC(=NO)c1cc(CN)no1 + O,oxime formation,-11.7,-9.6
CC(=O)c1cc(CN)no1 + ClCl -> CC(=O)c1onc(CN)c1Cl + Cl,chlorination of the aromatic ring,-24.0,-23.5
CC(=O)c1cc(CN)no1 + C#N -> CC(O)(C#N)c1cc(CN)no1,addition of hydrogen cyanide to the carbonyl group,-7.2,4.4
CC(=O)c1cc(CN)no1 + ClCl -> NCc1cc(C(=O)CCl)on1 + Cl,chlorination of a saturated carbon,-23.2,-22.4
CC(=O)c1cc(CN)no1 + ClCl -> CC(=O)c1cc(C(N)Cl)no1 + Cl,chlorination of a saturated carbon,-32.0,-31.2